Calculated effects of one substituent (gas phase, 298.15 K, from a machine-learned potential, ±2 kJ/mol)

**Bond dissociation enthalpy**

substituent: molecule, product, bond dissociation enthalpy (kJ/mol)
4-(trifluoromethyl)phenyl: OCCC(Cl)c1ccc(C(F)(F)F)cc1, OCC[C](Cl)c1ccc(C(F)(F)F)cc1 + [H], 364.3
carbamoyl: NC(=O)C(Cl)CCO, NC(=O)[C](Cl)CCO + [H], 378.6
dimethylphosphino: CP(C)C(Cl)CCO, CP(C)[C](Cl)CCO + [H], 384.5
2-hydroxyethyl: OCCC(Cl)CCO, OCC[C](Cl)CCO + [H], 389.9
2-oxopropyl: CC(=O)CC(Cl)CCO, CC(=O)C[C](Cl)CCO + [H], 399.7
methyl: CC(Cl)CCO, C[C](Cl)CCO + [H], 403.8

**Deprotonation enthalpy**

substituent: molecule, product, deprotonation enthalpy (kJ/mol)
nitro: CSCSC[N+](=O)[O-], CSCS[CH-][N+](=O)[O-], 1439.9
formyl: CSCSCC=O, CSCS[CH-]C=O, 1459.5
carboxy: CSCSCC(=O)O, CSCS[CH-]C(=O)O, 1474.0
methylsulfonyl: CSCSCS(C)(=O)=O, CSCS[CH-]S(C)(=O)=O, 1474.9
cyano: CSCSCC#N, CSCS[CH-]C#N, 1476.2
acetyl: CSCSCC(C)=O, CSCS[CH-]C(C)=O, 1476.2
methoxycarbonyl: COC(=O)CSCSC, COC(=O)[CH-]SCSC, 1483.1
carbamoyl: CSCSCC(N)=O, CSCS[CH-]C(N)=O, 1497.9

substituent: molecule, product, deprotonation enthalpy (kJ/mol)
nitro: CSc1cccc(C(=O)NC[N+](=O)[O-])c1, CSc1cccc(C(=O)N[CH-][N+](=O)[O-])c1, 1426.0
formyl: CSc1cccc(C(=O)NCC=O)c1, CSc1cccc(C(=O)N[CH-]C=O)c1, 1445.4
acetyl: CSc1cccc(C(=O)NCC(C)=O)c1, CSc1cccc(C(=O)N[CH-]C(C)=O)c1, 1457.1
carboxy: CSc1cccc(C(=O)NCC(=O)O)c1, CSc1cccc(C(=O)N[CH-]C(=O)O)c1, 1472.4
cyano: CSc1cccc(C(=O)NCC#N)c1, CSc1cccc(C(=O)N[CH-]C#N)c1, 1484.8
methoxycarbonyl: COC(=O)CNC(=O)c1cccc(SC)c1, COC(=O)[CH-]NC(=O)c1cccc(SC)c1, 1485.4
methylsulfonyl: CSc1cccc(C(=O)NCS(C)(=O)=O)c1, CSc1cccc(C(=O)N[CH-]S(C)(=O)=O)c1, 1495.6
carbamoyl: CSc1cccc(C(=O)NCC(N)=O)c1, CSc1cccc(C(=O)N[CH-]C(N)=O)c1, 1496.0